## Calculated bonds broken and formed (isolated molecules, 298.15 K, bond dissociation enthalpies in kcal/mol, from a machine-learned potential, ±0.5 kcal/mol)

NCCCCS + OO -> NCC(O)CCS + O; broken C-H in NCCCCS 99.0, O-O in OO 50.1; formed C-O in NCC(O)CCS 98.7, H-O in O 118.6; ΔH 149.1 - 217.3 = -68.2 kcal/mol

NCCCN[N+](=O)[O-] + C -> CCCN + CN[N+](=O)[O-]; broken C-C in NCCCN[N+](=O)[O-] 87.5, C-H in C 104.7; formed C-C in CCCN 89.7, C-H in CN[N+](=O)[O-] 94.7; ΔH 192.2 - 184.4 = 7.8 kcal/mol